Vibrations (calculated, gas phase, harmonic)

**FC/C=C\c1cccc(F)c1, C9H8F2**

Frequencies (harmonic, cm-1): 43, 78, 139, 163, 236, 275, 330, 427, 438, 463, 509, 524, 616, 668, 708, 760, 780, 813, 894, 927, 940, 981, 1001, 1003, 1017, 1032, 1089, 1111, 1163, 1183, 1247, 1284, 1287, 1324, 1341, 1399, 1440, 1479, 1526, 1528, 1632, 1659, 1693, 3075, 3130, 3154, 3183, 3197, 3202, 3213, 3221
Zero-point energy: 386 kJ/mol
Entropy at 298.15 K (vibrations below 60 cm^-1 counted as 60): 404.0 J/(mol K)
Rotational constants (GHz): 2.594, 0.587, 0.499

**FCc1cccc(/C=C/Br)c1, C9H8BrF**

Frequencies (harmonic, cm-1): 20, 32, 76, 95, 189, 197, 231, 266, 390, 425, 434, 541, 582, 597, 698, 744, 774, 792, 820, 902, 920, 965, 979, 993, 1016, 1050, 1074, 1117, 1181, 1188, 1229, 1273, 1278, 1298, 1339, 1352, 1415, 1483, 1511, 1518, 1628, 1654, 1664, 3052, 3100, 3171, 3171, 3182, 3204, 3209, 3227
Zero-point energy: 378 kJ/mol
Entropy at 298.15 K (vibrations below 60 cm^-1 counted as 60): 440.7 J/(mol K)
Rotational constants (GHz): 1.520, 0.291, 0.245

**FCc1cccc(/C=C/[SiH3])c1, C9H11FSi**

Frequencies (harmonic, cm-1): 13, 32, 84, 86, 137, 183, 195, 258, 259, 391, 420, 431, 518, 581, 598, 646, 647, 704, 753, 784, 832, 845, 904, 926, 948, 954, 975, 977, 993, 1016, 1016, 1050, 1074, 1116, 1179, 1187, 1231, 1270, 1278, 1305, 1353, 1356, 1416, 1485, 1511, 1518, 1626, 1652, 1662, 2243, 2247, 2252, 3051, 3098, 3125, 3137, 3170, 3179, 3203, 3215
Zero-point energy: 444 kJ/mol
Entropy at 298.15 K (vibrations below 60 cm^-1 counted as 60): 450.2 J/(mol K)
Rotational constants (GHz): 1.526, 0.459, 0.355

**Fc1ccc(/C=C/c2ccccc2)cc1, C14H11F**

Frequencies (harmonic, cm-1): 13, 45, 55, 84, 170, 188, 247, 276, 372, 402, 408, 420, 471, 493, 498, 537, 620, 627, 647, 700, 720, 762, 791, 824, 835, 849, 852, 875, 888, 928, 955, 974, 985, 986, 1004, 1016, 1032, 1050, 1101, 1115, 1173, 1178, 1201, 1218, 1240, 1271, 1291, 1320, 1326, 1345, 1355, 1368, 1446, 1484, 1532, 1552, 1624, 1636, 1648, 1656, 1690, 3150, 3157, 3172, 3180, 3181, 3191, 3195, 3198, 3209, 3216, 3217
Zero-point energy: 541 kJ/mol
Entropy at 298.15 K (vibrations below 60 cm^-1 counted as 60): 462.5 J/(mol K)
Rotational constants (GHz): 2.692, 0.202, 0.189